## Proton affinities, computed (isolated molecules, 298.15 K, from a machine-learned potential, ±0.5 kcal/mol)

### C=Cc1cc(F)[nH]n1

| ion formed | atom | proton affinity (kcal/mol) |
| --- | --- | --- |
| C=Cc1cc(F)[nH][nH+]1 | N | 212.2 |

### O=C(C1CCC1)C1CC1

| ion formed | atom | proton affinity (kcal/mol) |
| --- | --- | --- |
| [OH+]=C(C1CCC1)C1CC1 | O | 208.7 |

### NCCNC(=O)CS

| ion formed | atom | proton affinity (kcal/mol) |
| --- | --- | --- |
| [NH3+]CCNC(=O)CS | N | 232.1 |

### O=[N+]([O-])C1CC(O)CO1

| ion formed | atom | proton affinity (kcal/mol) |
| --- | --- | --- |
| O=[N+]([O-])C1CC(O)C[OH+]1 | O | 186.4 |

### O=[N+]([O-])CCCCCO

| ion formed | atom | proton affinity (kcal/mol) |
| --- | --- | --- |
| O=[N+]([O-])CCCCC[OH2+] | O | 202.1 |